Acidities of COc1cccc(NCC=O)c1, computed (isolated molecules, 298.15 K, ±2 kJ/mol)

ion formed,atom,deprotonation enthalpy (kJ/mol)
COc1cccc(N[CH-]C=O)c1,C,1470.6
COc1cccc([N-]CC=O)c1,N,1487.5